## Computed deprotonation enthalpies (gas phase, 298.15 K, ±0.6 kcal/mol)

### CN(C)c1ccc2c(O)c[nH]c2c1

ion formed: atom; deprotonation enthalpy (kcal/mol)
CN(C)c1ccc2c(O)c[n-]c2c1: N; 349.8
CN(C)c1ccc2c([O-])c[nH]c2c1: O; 353.3

### CN(C)c1ccc2c(S(C)(=O)=O)c[nH]c2c1

CN(C)c1ccc2c(S(C)(=O)=O)c[n-]c2c1: N; 332.8
[CH2-]S(=O)(=O)c1c[nH]c2cc(N(C)C)ccc12: C; 368.2

### CN(C)c1ccc2c(S)c[nH]c2c1

CN(C)c1ccc2c(S)c[n-]c2c1: N; 343.4
CN(C)c1ccc2c([S-])c[nH]c2c1: S; 344.8

### COC(=O)c1c[nH]c2cc(Br)ccc12

COC(=O)c1c[n-]c2cc(Br)ccc12: N; 332.0

### COC(=O)c1c[nH]c2cc(C#N)ccc12

COC(=O)c1c[n-]c2cc(C#N)ccc12: N; 326.2

### COC(=O)c1c[nH]c2cc(C(C)(C)C)ccc12

COC(=O)c1c[n-]c2cc(C(C)(C)C)ccc12: N; 338.0